Heats of reaction (computed, gas phase, 298.15 K, ±0.02 eV)

{"reaction": "FC(F)C(Cl)Cl + C ⇌ CC(F)F + ClCCl", "type": "exchange of groups with methane", "reaction_enthalpy_ev": -0.038}